## Enthalpies of isomers (calculated, gas phase, 298.15 K)

### C8H7N3O4S (±0.03 eV)

isomer                                    relative enthalpy (eV)
COC(=O)c1nc(C#N)cc(S(C)(=O)=O)n1          0.000
CS(=O)(=O)c1nc2ccc([N+](=O)[O-])cc2[nH]1  1.550
CS(=O)(=O)c1ccc2nc([N+](=O)[O-])[nH]c2c1  1.638
N#CCNS(=O)(=O)c1cccc([N+](=O)[O-])c1      2.261
CS(=O)(=O)c1cccc(Oc2nnon2)c1              2.280

### C11H19NO (±0.01 eV)

isomer                            relative enthalpy (eV)
C(=C\[C@H]1CCCCO1)/[C@@H]1CCCN1   0.000
C(=C/[C@H]1CCCCO1)/[C@@H]1CCCN1   0.026
C(=C/[C@@H]1CCCCO1)/[C@@H]1CCCN1  0.062

### C5H6FNO3 (±0.009 eV)

isomer                     relative enthalpy (eV)
C=C(CO/C=C\F)[N+](=O)[O-]  0.000
C=C(CO/C=C/F)[N+](=O)[O-]  0.016

### C7H8 (±0.014 eV)

isomer                      relative enthalpy (eV)
C1=C[C@@H]2C[C@@H]2C=C1     0.000
C#CC1=CCCC1                 0.559
C#C[C@@H]1C=CCC1            0.745
C=CC(=C)C#CC                1.007
C=CC#CCC=C                  1.305
C#C/C=C\CC=C                1.338
C#CC[C@@H]1C=CC1            1.769
CC#C[C@@H]1[C@H]2C[C@@H]12  2.289

### C14H17BrO3 (±0.012 eV)

isomer                                  relative enthalpy (eV)
O=C(O)[C@@H]1Cc2c(CCCO)cccc2C[C@@H]1Br  0.000
O=C(O)[C@@H]1Cc2c(CCCO)cccc2C[C@H]1Br   0.018

### C14H30N8Si (±0.014 eV)

isomer                                                           relative enthalpy (eV)
C[C@@H](c1nnn[nH]1)[C@@H]1CN([Si](C)(C)C)C[C@]1(N)N[C@@H]1CCNC1  0.000
C[C@@H](c1nnn[nH]1)[C@H]1CN([Si](C)(C)C)C[C@@]1(N)N[C@H]1CCNC1   0.009
C[C@@H](c1nnn[nH]1)[C@@H]1CN([Si](C)(C)C)C[C@]1(N)N[C@H]1CCNC1   0.016
C[C@@H](c1nnn[nH]1)[C@@H]1CN([Si](C)(C)C)C[C@@]1(N)N[C@H]1CCNC1  0.019